**Bond strengths of FC(F)(F)c1c[nH]c(Cc2ccccc2)n1, calculated (isolated molecules, 298.15 K, ±3 kJ/mol)**

{"bond": "C-H", "radicals_formed": "FC(F)(F)c1c[nH]c([CH]c2ccccc2)n1 + hydrogen atom ([H])", "bond_dissociation_enthalpy_kj_per_mol": 350.0}
{"bond": "C-C", "radicals_formed": "[CH2]c1nc(C(F)(F)F)c[nH]1 + phenyl radical ([c]1ccccc1)", "bond_dissociation_enthalpy_kj_per_mol": 388.0}
{"bond": "N-H", "radicals_formed": "FC(F)(F)C1=C[N]C(Cc2ccccc2)=N1 + hydrogen atom ([H])", "bond_dissociation_enthalpy_kj_per_mol": 412.8}
{"bond": "C-C", "radicals_formed": "FC(F)(F)c1c[nH][c]n1 + benzyl radical ([CH2]c1ccccc1)", "bond_dissociation_enthalpy_kj_per_mol": 416.6}
{"bond": "C-H", "radicals_formed": "FC(F)(F)c1c[nH]c(Cc2[c]cccc2)n1 + hydrogen atom ([H])", "bond_dissociation_enthalpy_kj_per_mol": 471.4}
{"bond": "C-H", "radicals_formed": "FC(F)(F)c1c[nH]c(Cc2c[c]ccc2)n1 + hydrogen atom ([H])", "bond_dissociation_enthalpy_kj_per_mol": 472.2}
{"bond": "C-H", "radicals_formed": "FC(F)(F)c1c[nH]c(Cc2cc[c]cc2)n1 + hydrogen atom ([H])", "bond_dissociation_enthalpy_kj_per_mol": 473.4}
{"bond": "C-C", "radicals_formed": "F[C](F)F + [c]1c[nH]c(Cc2ccccc2)n1", "bond_dissociation_enthalpy_kj_per_mol": 485.5}
{"bond": "C-H", "radicals_formed": "FC(F)(F)c1[c][nH]c(Cc2ccccc2)n1 + hydrogen atom ([H])", "bond_dissociation_enthalpy_kj_per_mol": 508.9}
{"bond": "C-F", "radicals_formed": "fluorine atom ([F]) + F[C](F)c1c[nH]c(Cc2ccccc2)n1", "bond_dissociation_enthalpy_kj_per_mol": 510.2}